Calculated heats of reaction (gas phase, 298.15 K, ±0.9 kcal/mol):

reaction	type	reaction enthalpy (kcal/mol)	Gibbs energy of reaction (kcal/mol)
CC(C)(C)COC(=O)c1cccc(Cl)c1 + ClCl -> CC(C)(C)COC(=O)c1ccc(Cl)c(Cl)c1 + Cl	chlorination of the aromatic ring	-27.2	-26.5